## Isomers (calculated, gas phase, 298.15 K)

### C5H7F3O3 (±0.5 kcal/mol)

isomer: enthalpy above the lowest of these (kcal/mol)
- O=C(O)C[C@H](O)CC(F)(F)F: 0.0
- O=C(O)CCCOC(F)(F)F: 3.0
- O=C(O)[C@H](CCO)C(F)(F)F: 7.5
- CC(=O)OCCOC(F)(F)F: 12.8
- CCOC(=O)COC(F)(F)F: 17.2
- COCOC(=O)CC(F)(F)F: 23.5

### C10H13NO (±0.5 kcal/mol)

- N#CC[C@H]1CC[C@H](C2CC2)C1=O: 0.0
- COc1cccc(/C=C/CN)c1: 0.2
- COc1ccc(N2C[C@H]2C)cc1: 13.9
- CC[C@H](N=O)c1ccc(C)cc1: 23.6

### C3H6FNO2 (±0.3 kcal/mol)

- CNC(=O)OCF: 0.0
- O=C(CF)NCO: 6.1
- NCOC(=O)CF: 11.5
- OC/C(CF)=N/O: 55.9
- CO/C(CF)=N/O: 61.3
- C[C@H](CF)[N+](=O)[O-]: 71.8

### C5H11FN2 (±0.18 kcal/mol)

- CN(/C=C\N)CCF: 0.0
- CN(/C=C/N)CCF: 3.3

### C5H9ClN2O2 (±0.2 kcal/mol)

- CN(/C=C/CCl)C[N+](=O)[O-]: 0.0
- CN(/C=C\CCl)C[N+](=O)[O-]: 3.6

### C6H8O3 (±0.4 kcal/mol)

- CC(O)(O)c1ccco1: 0.0
- C#CC[C@H](O)CC(=O)O: 13.6
- CC#CC(O)(O)CC=O: 31.4

### C11H18FNO3S (±0.3 kcal/mol)

- C[C@H](CCO)[C@]1(F)OC[C@@]2(C(N)=O)CCS[C@H]21: 0.0
- C[C@H](CCO)[C@]1(F)OC[C@]2(C(N)=O)CCS[C@@H]21: 0.1
- C[C@H](CCO)[C@]1(F)OC[C@@]2(C(N)=O)CCS[C@@H]21: 15.4
- C[C@H](CCO)[C@@]1(F)OC[C@]2(C(N)=O)CCS[C@H]21: 15.4

### C10H21NS (±0.2 kcal/mol)

- CC[C@H]1CC[C@H](CN)C[C@H]1SC: 0.0
- CC[C@H]1CC[C@H](CN)C[C@@H]1SC: 0.1
- CC[C@H]1CC[C@@H](CN)C[C@H]1SC: 1.2
- CC[C@H]1CC[C@@H](CN)C[C@@H]1SC: 1.8